Calculated conformers (isolated molecules, atoms numbered as in the SMILES, hydrogens last, machine-learned potential, ±0.4 kJ/mol)

C#Cc1ccc2nc(C(=O)OC)[nH]c2c1:

conformer  shape                                  energy above the lowest (kJ/mol)
1          N7-C8-C9-O10 179°; C8-C9-O11-C12 180°  0.00
2          N7-C8-C9-O10 0°; C8-C9-O11-C12 -180°   8.43
3          N7-C8-C9-O10 180°; C8-C9-O11-C12 0°    22.46

CC(=O)NCNCN:

conformer  shape                                                                                                                      energy above the lowest (kJ/mol)
1          C1-C2-N4-C5 -173°; C2-N4-C5-N6 77°; N4-C5-N6-C7 74°; C5-N6-C7-N8 -55°; N6-C7-N8-H18 -72°                                   0.00
2          C1-C2-N4-C5 -176°; C2-N4-C5-N6 100°; N4-C5-N6-C7 -100°; C5-N6-C7-N8 74°; N6-C7-N8-H18 51°; hydrogen bond N8-H···O3 2.18 Å  3.87
3          C1-C2-N4-C5 -173°; C2-N4-C5-N6 103°; N4-C5-N6-C7 87°; C5-N6-C7-N8 -70°; N6-C7-N8-H18 173°                                  6.19
4          C1-C2-N4-C5 176°; C2-N4-C5-N6 -73°; N4-C5-N6-C7 -177°; C5-N6-C7-N8 80°; N6-C7-N8-H18 47°                                   7.98
5          C1-C2-N4-C5 -175°; C2-N4-C5-N6 105°; N4-C5-N6-C7 -80°; C5-N6-C7-N8 176°; N6-C7-N8-H18 67°                                  8.67

O=C(S)/C=C/[C@@H](O)c1ccncc1:

conformer  shape                                                                                      energy above the lowest (kJ/mol)
1          O1-C2-S3-H14 0°; O1-C2-C4-C5 0°; C4-C5-C6-O7 -2°; C5-C6-O7-H18 176°; C5-C6-C8-C9 109°      0.00
2          O1-C2-S3-H14 1°; O1-C2-C4-C5 -179°; C4-C5-C6-O7 -3°; C5-C6-O7-H18 176°; C5-C6-C8-C9 112°   2.45
3          O1-C2-S3-H14 0°; O1-C2-C4-C5 -1°; C4-C5-C6-O7 -7°; C5-C6-O7-H18 -64°; C5-C6-C8-C9 76°      3.23
4          O1-C2-S3-H14 0°; O1-C2-C4-C5 3°; C4-C5-C6-O7 -135°; C5-C6-O7-H18 -175°; C5-C6-C8-C9 96°    4.31
5          O1-C2-S3-H14 -2°; O1-C2-C4-C5 178°; C4-C5-C6-O7 129°; C5-C6-O7-H18 175°; C5-C6-C8-C9 100°  5.56

O=C(S)/C=C\[C@@H](O)c1ccncc1:

conformer  shape                                                                                                                   energy above the lowest (kJ/mol)
1          O1-C2-S3-H14 0°; O1-C2-C4-C5 -19°; C4-C5-C6-O7 73°; C5-C6-O7-H18 -72°; C5-C6-C8-C9 58°; hydrogen bond O7-H···O1 2.01 Å  0.00
2          O1-C2-S3-H14 0°; O1-C2-C4-C5 9°; C4-C5-C6-O7 144°; C5-C6-O7-H18 -180°; C5-C6-C8-C9 97°                                  2.65
3          O1-C2-S3-H14 0°; O1-C2-C4-C5 15°; C4-C5-C6-O7 136°; C5-C6-O7-H18 -69°; C5-C6-C8-C9 75°                                  3.86
4          O1-C2-S3-H14 0°; O1-C2-C4-C5 17°; C4-C5-C6-O7 -61°; C5-C6-O7-H18 64°; C5-C6-C8-C9 40°; hydrogen bond O7-H···O1 1.87 Å   5.69

C/N=C\CC(=O)O:

conformer  shape                                                   energy above the lowest (kJ/mol)
1          N2-C3-C4-C5 -177°; C3-C4-C5-O6 -5°; C4-C5-O7-H14 179°   0.00
2          N2-C3-C4-C5 92°; C3-C4-C5-O6 -102°; C4-C5-O7-H14 -177°  2.11
3          N2-C3-C4-C5 -83°; C3-C4-C5-O6 -173°; C4-C5-O7-H14 0°    21.51
4          N2-C3-C4-C5 180°; C3-C4-C5-O6 1°; C4-C5-O7-H14 0°       22.27

CP(C)c1cc2c[nH]c(C(=O)O)c2nc1C#N:

conformer  shape                                                                                     energy above the lowest (kJ/mol)
1          C1-P2-C4-C5 8°; N8-C9-C10-O11 0°; C9-C10-O12-H27 0°; hydrogen bond O12-H···N14 2.07 Å     0.00
2          C1-P2-C4-C5 -128°; N8-C9-C10-O11 0°; C9-C10-O12-H27 0°; hydrogen bond O12-H···N14 2.07 Å  0.85
3          C1-P2-C4-C5 -42°; N8-C9-C10-O11 0°; C9-C10-O12-H27 0°; hydrogen bond O12-H···N14 2.06 Å   8.06
4          C1-P2-C4-C5 9°; N8-C9-C10-O11 0°; C9-C10-O12-H27 180°                                     11.44
5          C1-P2-C4-C5 128°; N8-C9-C10-O11 0°; C9-C10-O12-H27 -180°                                  11.99